**Tautomers, calculated (isolated molecules, 298.15 K, ±1.7 kJ/mol)**

| tautomer A | tautomer B | ΔH (A to B) (kJ/mol) | ΔG (A to B) (kJ/mol) | B at equilibrium (%) |
| --- | --- | --- | --- | --- |
| CC(O)=CCP(=O)(O)O | CC(=O)CCP(=O)(O)O | -36.7 | -37.5 | >99 |
| C=C(O)CCP(=O)(O)O | CC(=O)CCP(=O)(O)O | -50.4 | -55.0 | >99 |
| CC(O)=NCP(=O)(O)O | CC(=O)NCP(=O)(O)O | -54.4 | -56.6 | >99 |
| C=C(O)NCP(=O)(O)O | CC(=O)NCP(=O)(O)O | -122.4 | -124.5 | >99 |
| C=C(O)OCP(=O)(O)O | CC(=O)OCP(=O)(O)O | -114.0 | -114.2 | >99 |
| COC(O)=CP(=O)(O)O | COC(=O)CP(=O)(O)O | -62.1 | -63.7 | >99 |
| N=C(O)CP(=O)(O)O | NC(=O)CP(=O)(O)O | -60.3 | -61.7 | >99 |
| NC(O)=CP(=O)(O)O | NC(=O)CP(=O)(O)O | -50.7 | -53.2 | >99 |
| O=P(O)(O)C=[N+]([O-])O | O=[N+]([O-])CP(=O)(O)O | -42.1 | -43.1 | >99 |
| COP(=O)(C=CO)OC | COP(=O)(CC=O)OC | 5.6 | 0.4 | 46 |
| COP(=O)(CC=C(O)O)OC | COP(=O)(CCC(=O)O)OC | -74.7 | -75.3 | >99 |
| COP(C)(=O)OC=C(O)O | COP(C)(=O)OCC(=O)O | -84.1 | -83.9 | >99 |
| COP(C)(=O)OC=CO | COP(C)(=O)OCC=O | -12.9 | -14.5 | >99 |
| CC(O)=CP(C)(C)=O | CC(=O)CP(C)(C)=O | -5.7 | -8.8 | 97 |
| C=C(O)CP(C)(C)=O | CC(=O)CP(C)(C)=O | -39.2 | -42.6 | >99 |
| CP(C)(=O)C=C(N)O | CP(C)(=O)CC(N)=O | -50.4 | -53.0 | >99 |
| CP(C)(=O)CC(=N)O | CP(C)(=O)CC(N)=O | -52.3 | -54.0 | >99 |